# Conformers, computed (isolated molecules, atoms numbered as in the SMILES, hydrogens last, from a machine-learned potential, ±0.1 kcal/mol)

## CC(=O)C[Si](C)(C)n1cnnc1C(=O)O

conformer,shape,relative energy (kcal/mol)
1,C1-C2-C4-Si5 -107°; C2-C4-Si5-C6 169°; C4-Si5-N8-C9 -116°; N11-C12-C13-O14 176°; C12-C13-O15-H28 0°; hydrogen bond O15-H···N11 2.10 Å,0.00
2,C1-C2-C4-Si5 109°; C2-C4-Si5-C6 89°; C4-Si5-N8-C9 -120°; N11-C12-C13-O14 179°; C12-C13-O15-H28 0°; hydrogen bond O15-H···N11 2.10 Å,0.19
3,C1-C2-C4-Si5 166°; C2-C4-Si5-C6 -57°; C4-Si5-N8-C9 -119°; N11-C12-C13-O14 179°; C12-C13-O15-H28 0°; hydrogen bond O15-H···N11 2.09 Å,0.83
4,C1-C2-C4-Si5 -104°; C2-C4-Si5-C6 60°; C4-Si5-N8-C9 2°; N11-C12-C13-O14 179°; C12-C13-O15-H28 0°; hydrogen bond O15-H···N11 2.11 Å,2.04

## CC(=O)C[Si@](C)(CC(N)=O)c1ncnnc1C(=O)O

conformer,shape,relative energy (kcal/mol)
1,C1-C2-C4-Si5 -100°; C2-C4-Si5-C6 70°; C4-Si5-C7-C8 -68°; Si5-C7-C8-N9 98°; C7-C8-N9-H30 -172°; hydrogen bond N9-H···O3 2.12 Å; hydrogen bond O19-H···N15 2.01 Å,0.00
2,C1-C2-C4-Si5 106°; C2-C4-Si5-C6 -77°; C4-Si5-C7-C8 23°; Si5-C7-C8-N9 -101°; C7-C8-N9-H30 171°; hydrogen bond N9-H···O18 2.19 Å; hydrogen bond O19-H···N15 1.98 Å,2.23
3,C1-C2-C4-Si5 -104°; C2-C4-Si5-C6 43°; C4-Si5-C7-C8 -42°; Si5-C7-C8-N9 96°; C7-C8-N9-H30 -171°; hydrogen bond N9-H···O3 2.11 Å; hydrogen bond O19-H···N15 1.98 Å,3.29
4,C1-C2-C4-Si5 -102°; C2-C4-Si5-C6 52°; C4-Si5-C7-C8 -169°; Si5-C7-C8-N9 162°; C7-C8-N9-H30 4°; hydrogen bond O19-H···N15 1.99 Å,5.24
5,C1-C2-C4-Si5 -98°; C2-C4-Si5-C6 92°; C4-Si5-C7-C8 65°; Si5-C7-C8-N9 -157°; C7-C8-N9-H30 170°; hydrogen bond O19-H···N15 1.97 Å,5.68

## CC(=O)C[Si@](CN)(CCNC1CCCCC1)c1nnco1

conformer,shape,relative energy (kcal/mol)
1,C1-C2-C4-Si5 -111°; C2-C4-Si5-C6 -45°; C4-Si5-C6-N7 -46°; Si5-C6-N7-H29 -171°; C4-Si5-C8-C9 85°; N10 on C11 axial; hydrogen bond N7-H···O3 2.13 Å; hydrogen bond N10-H···N7 2.22 Å,0.00
2,C1-C2-C4-Si5 -92°; C2-C4-Si5-C6 -52°; C4-Si5-C6-N7 63°; Si5-C6-N7-H29 -66°; C4-Si5-C8-C9 164°; N10 on C11 equatorial,2.40
3,C1-C2-C4-Si5 155°; C2-C4-Si5-C6 77°; C4-Si5-C6-N7 -88°; Si5-C6-N7-H29 174°; C4-Si5-C8-C9 -52°; N10 on C11 equatorial; hydrogen bond N7-H···O3 2.22 Å,3.01
4,C1-C2-C4-Si5 87°; C2-C4-Si5-C6 173°; C4-Si5-C6-N7 55°; Si5-C6-N7-H29 -71°; C4-Si5-C8-C9 43°; N10 on C11 equatorial,3.14
5,C1-C2-C4-Si5 -95°; C2-C4-Si5-C6 -73°; C4-Si5-C6-N7 57°; Si5-C6-N7-H29 62°; C4-Si5-C8-C9 173°; N10 on C11 equatorial; hydrogen bond N7-H···O3 2.25 Å,5.05

## CC(=O)Cc1cccc(C#Cc2ncno2)c1O

conformer,shape,relative energy (kcal/mol)
1,C1-C2-C4-C5 -100°; C2-C4-C5-C6 112°; C9-C17-O18-H28 -154°; hydrogen bond O18-H···O3 1.81 Å,0.00
2,C1-C2-C4-C5 100°; C2-C4-C5-C6 -112°; C9-C17-O18-H28 155°; hydrogen bond O18-H···O3 1.81 Å,0.14
3,C1-C2-C4-C5 71°; C2-C4-C5-C6 81°; C9-C17-O18-H28 2°,0.69

## CC(=O)Cc1ccnc(B(O)O)n1

conformer,shape,relative energy (kcal/mol)
1,C1-C2-C4-C5 -84°; C2-C4-C5-C6 -80°; N8-C9-B10-O11 0°; C9-B10-O11-H21 0°; C9-B10-O12-H22 0°,0.00
2,C1-C2-C4-C5 162°; C2-C4-C5-C6 63°; N8-C9-B10-O11 -180°; C9-B10-O11-H21 0°; C9-B10-O12-H22 0°,0.30
3,C1-C2-C4-C5 -42°; C2-C4-C5-C6 124°; N8-C9-B10-O11 -180°; C9-B10-O11-H21 -1°; C9-B10-O12-H22 0°,1.16
4,C1-C2-C4-C5 83°; C2-C4-C5-C6 79°; N8-C9-B10-O11 0°; C9-B10-O11-H21 180°; C9-B10-O12-H22 -1°; hydrogen bond O12-H···N13 2.22 Å,2.41

## CC(=O)Cc1n[nH]c(OC(C)=O)c1Cl

conformer,shape,relative energy (kcal/mol)
1,C1-C2-C4-C5 -35°; C2-C4-C5-N6 111°; N7-C8-O9-C10 2°; C8-O9-C10-C11 179°; hydrogen bond N7-H···O12 2.09 Å,0.00
2,C1-C2-C4-C5 -34°; C2-C4-C5-N6 115°; N7-C8-O9-C10 1°; C8-O9-C10-C11 -179°; hydrogen bond N7-H···O12 2.09 Å,0.02
3,C1-C2-C4-C5 -32°; C2-C4-C5-N6 -84°; N7-C8-O9-C10 1°; C8-O9-C10-C11 -180°; hydrogen bond N7-H···O12 2.09 Å,0.37
4,C1-C2-C4-C5 177°; C2-C4-C5-N6 -107°; N7-C8-O9-C10 1°; C8-O9-C10-C11 180°; hydrogen bond N7-H···O12 2.09 Å,0.38
5,C1-C2-C4-C5 70°; C2-C4-C5-N6 -98°; N7-C8-O9-C10 0°; C8-O9-C10-C11 180°; hydrogen bond N7-H···O12 2.09 Å,0.47